Conformers, computed (isolated molecules, atoms numbered as in the SMILES, hydrogens last, ±0.4 kJ/mol)

CC(C)Cc1cccc(C#N)c1

conformer: shape, relative energy (kJ/mol)
- 1: C1-C2-C4-C5 63°; C2-C4-C5-C6 74°, 0.0
- 2: C1-C2-C4-C5 174°; C2-C4-C5-C6 105°, 0.0
- 3: C1-C2-C4-C5 -63°; C2-C4-C5-C6 -90°, 2.5

CC(C)Cc1cccc(C(=O)N=[N+]=[N-])c1

- 1: C1-C2-C4-C5 63°; C2-C4-C5-C6 -105°; C8-C9-C10-O11 179°; C9-C10-N12-N13 -180°, 0.0
- 2: C1-C2-C4-C5 -174°; C2-C4-C5-C6 74°; C8-C9-C10-O11 -179°; C9-C10-N12-N13 180°, 0.0
- 3: C1-C2-C4-C5 63°; C2-C4-C5-C6 -103°; C8-C9-C10-O11 1°; C9-C10-N12-N13 -180°, 0.2
- 4: C1-C2-C4-C5 -174°; C2-C4-C5-C6 74°; C8-C9-C10-O11 1°; C9-C10-N12-N13 -179°, 0.2

CC(C)Cc1cccc(C=O)c1

- 1: C1-C2-C4-C5 63°; C2-C4-C5-C6 74°; C8-C9-C10-O11 -179°, 0.0
- 2: C1-C2-C4-C5 -63°; C2-C4-C5-C6 105°; C8-C9-C10-O11 -180°, 0.1
- 3: C1-C2-C4-C5 -62°; C2-C4-C5-C6 90°; C8-C9-C10-O11 -180°, 2.5
- 4: C1-C2-C4-C5 64°; C2-C4-C5-C6 -89°; C8-C9-C10-O11 1°, 2.9

CC(C)Cc1cccc(ON=O)c1

- 1: C1-C2-C4-C5 175°; C2-C4-C5-C6 107°; C8-C9-O10-N11 -130°; C9-O10-N11-O12 -178°, 0.0
- 2: C1-C2-C4-C5 63°; C2-C4-C5-C6 76°; C8-C9-O10-N11 -129°; C9-O10-N11-O12 -178°, 0.1
- 3: C1-C2-C4-C5 -62°; C2-C4-C5-C6 103°; C8-C9-O10-N11 129°; C9-O10-N11-O12 178°, 0.3
- 4: C1-C2-C4-C5 -174°; C2-C4-C5-C6 74°; C8-C9-O10-N11 -52°; C9-O10-N11-O12 178°, 0.4
- 5: C1-C2-C4-C5 -62°; C2-C4-C5-C6 105°; C8-C9-O10-N11 -53°; C9-O10-N11-O12 178°, 0.4

CC(C)c1cccc(CC#N)c1

- 1: C1-C2-C4-C5 -61°; C7-C8-C9-C10 172°, 0.0
- 2: C1-C2-C4-C5 114°; C7-C8-C9-C10 -4°, 0.6
- 3: C1-C2-C4-C5 119°; C7-C8-C9-C10 91°, 2.4
- 4: C1-C2-C4-C5 -62°; C7-C8-C9-C10 92°, 2.4

CC(C)c1cccc(CC2CC2)c1

- 1: C1-C2-C4-C5 118°; C7-C8-C9-C10 92°; C8-C9-C10-C11 157°, 0.0
- 2: C1-C2-C4-C5 62°; C7-C8-C9-C10 91°; C8-C9-C10-C11 87°, 0.3
- 3: C1-C2-C4-C5 118°; C7-C8-C9-C10 -89°; C8-C9-C10-C11 158°, 0.3
- 4: C1-C2-C4-C5 -63°; C7-C8-C9-C10 89°; C8-C9-C10-C11 -157°, 0.4
- 5: C1-C2-C4-C5 125°; C7-C8-C9-C10 128°; C8-C9-C10-C11 162°, 1.3